Conformers, computed (gas phase, atoms numbered as in the SMILES, hydrogens last, ±0.4 kJ/mol)

C=C[C@@H](SC#N)c1ccccc1

{"conformer": "1", "shape": "C1-C2-C3-S4 106°; C2-C3-S4-C5 -61°; C2-C3-C7-C8 123°", "energy_above_the_lowest_kj_per_mol": 0.0}
{"conformer": "2", "shape": "C1-C2-C3-S4 -5°; C2-C3-S4-C5 -65°; C2-C3-C7-C8 -44°", "energy_above_the_lowest_kj_per_mol": 3.6}
{"conformer": "3", "shape": "C1-C2-C3-S4 -127°; C2-C3-S4-C5 -169°; C2-C3-C7-C8 115°", "energy_above_the_lowest_kj_per_mol": 3.9}
{"conformer": "4", "shape": "C1-C2-C3-S4 2°; C2-C3-S4-C5 68°; C2-C3-C7-C8 142°", "energy_above_the_lowest_kj_per_mol": 4.3}
{"conformer": "5", "shape": "C1-C2-C3-S4 117°; C2-C3-S4-C5 64°; C2-C3-C7-C8 147°", "energy_above_the_lowest_kj_per_mol": 4.6}

C=C[C@@H](SC#N)c1cccs1

{"conformer": "1", "shape": "C1-C2-C3-S4 106°; C2-C3-S4-C5 -62°; C2-C3-C7-C8 133°", "energy_above_the_lowest_kj_per_mol": 0.0}
{"conformer": "2", "shape": "C1-C2-C3-S4 106°; C2-C3-S4-C5 177°; C2-C3-C7-C8 140°", "energy_above_the_lowest_kj_per_mol": 2.5}
{"conformer": "3", "shape": "C1-C2-C3-S4 113°; C2-C3-S4-C5 63°; C2-C3-C7-C8 -37°", "energy_above_the_lowest_kj_per_mol": 3.4}
{"conformer": "4", "shape": "C1-C2-C3-S4 -2°; C2-C3-S4-C5 70°; C2-C3-C7-C8 -37°", "energy_above_the_lowest_kj_per_mol": 4.1}
{"conformer": "5", "shape": "C1-C2-C3-S4 113°; C2-C3-S4-C5 62°; C2-C3-C7-C8 153°", "energy_above_the_lowest_kj_per_mol": 6.4}

C=C[C@@H](SC)SC#N

{"conformer": "1", "shape": "C1-C2-C3-S4 132°; C2-C3-S4-C5 -169°; C2-C3-S6-C7 71°", "energy_above_the_lowest_kj_per_mol": 0.0}
{"conformer": "2", "shape": "C1-C2-C3-S4 -111°; C2-C3-S4-C5 -159°; C2-C3-S6-C7 72°", "energy_above_the_lowest_kj_per_mol": 3.1}
{"conformer": "3", "shape": "C1-C2-C3-S4 123°; C2-C3-S4-C5 50°; C2-C3-S6-C7 51°", "energy_above_the_lowest_kj_per_mol": 3.8}
{"conformer": "4", "shape": "C1-C2-C3-S4 118°; C2-C3-S4-C5 -177°; C2-C3-S6-C7 -62°", "energy_above_the_lowest_kj_per_mol": 5.4}
{"conformer": "5", "shape": "C1-C2-C3-S4 -21°; C2-C3-S4-C5 -174°; C2-C3-S6-C7 -61°", "energy_above_the_lowest_kj_per_mol": 5.8}

C#C[C@@H](C=C)S/C=C\C

{"conformer": "1", "shape": "C2-C3-C4-C5 6°; C2-C3-S6-C7 -62°; C3-S6-C7-C8 -150°", "energy_above_the_lowest_kj_per_mol": 0.0}
{"conformer": "2", "shape": "C2-C3-C4-C5 6°; C2-C3-S6-C7 -62°; C3-S6-C7-C8 153°", "energy_above_the_lowest_kj_per_mol": 0.0}
{"conformer": "3", "shape": "C2-C3-C4-C5 -128°; C2-C3-S6-C7 172°; C3-S6-C7-C8 -150°", "energy_above_the_lowest_kj_per_mol": 2.8}
{"conformer": "4", "shape": "C2-C3-C4-C5 5°; C2-C3-S6-C7 64°; C3-S6-C7-C8 149°", "energy_above_the_lowest_kj_per_mol": 3.0}
{"conformer": "5", "shape": "C2-C3-C4-C5 -128°; C2-C3-S6-C7 173°; C3-S6-C7-C8 151°", "energy_above_the_lowest_kj_per_mol": 4.2}

C#C[C@@H](C=C)S/C=C\Cl

{"conformer": "1", "shape": "C2-C3-C4-C5 5°; C2-C3-S6-C7 -62°; C3-S6-C7-C8 -177°", "energy_above_the_lowest_kj_per_mol": 0.0}
{"conformer": "2", "shape": "C2-C3-C4-C5 -125°; C2-C3-S6-C7 175°; C3-S6-C7-C8 -172°", "energy_above_the_lowest_kj_per_mol": 4.2}
{"conformer": "3", "shape": "C2-C3-C4-C5 5°; C2-C3-S6-C7 63°; C3-S6-C7-C8 176°", "energy_above_the_lowest_kj_per_mol": 4.4}
{"conformer": "4", "shape": "C2-C3-C4-C5 132°; C2-C3-S6-C7 -57°; C3-S6-C7-C8 -171°", "energy_above_the_lowest_kj_per_mol": 6.5}
{"conformer": "5", "shape": "C2-C3-C4-C5 -121°; C2-C3-S6-C7 -53°; C3-S6-C7-C8 -168°", "energy_above_the_lowest_kj_per_mol": 6.8}

C#C[C@@H](C=C)S/C=C/N

{"conformer": "1", "shape": "C2-C3-C4-C5 12°; C2-C3-S6-C7 -56°; C3-S6-C7-C8 -100°; C7-C8-N9-H17 154°", "energy_above_the_lowest_kj_per_mol": 0.0}
{"conformer": "2", "shape": "C2-C3-C4-C5 -133°; C2-C3-S6-C7 175°; C3-S6-C7-C8 -107°; C7-C8-N9-H17 154°", "energy_above_the_lowest_kj_per_mol": 2.9}
{"conformer": "3", "shape": "C2-C3-C4-C5 -121°; C2-C3-S6-C7 -56°; C3-S6-C7-C8 -108°; C7-C8-N9-H17 154°", "energy_above_the_lowest_kj_per_mol": 5.1}
{"conformer": "4", "shape": "C2-C3-C4-C5 -132°; C2-C3-S6-C7 55°; C3-S6-C7-C8 -102°; C7-C8-N9-H17 -19°", "energy_above_the_lowest_kj_per_mol": 5.8}